# Computed vibrations (isolated molecules, harmonic)

## C(=N/c1ccc2ccccc2c1)/c1nn[nH]n1, C12H9N5

Vibrational wavenumbers, cm⁻¹: 7, 39, 46, 124, 133, 178, 210, 277, 307, 384, 400, 444, 476, 502, 518, 574, 584, 623, 628, 668, 698, 739, 756, 764, 774, 782, 818, 841, 876, 898, 909, 964, 966, 976, 978, 994, 1038, 1039, 1057, 1118, 1137, 1156, 1169, 1176, 1204, 1225, 1267, 1270, 1287, 1305, 1378, 1393, 1414, 1422, 1467, 1472, 1503, 1530, 1547, 1620, 1643, 1678, 1716, 3148, 3173, 3176, 3177, 3180, 3192, 3198, 3205, 3651
Zero-point energy: 515.5 kJ/mol
Entropy at 298.15 K (vibrations below 60 cm^-1 counted as 60): 468.9 J/(mol K)
Rotational constants (GHz): 1.028, 0.279, 0.260

## C(=N/c1ccc2ccccc2c1)/c1nnnc2ccncc12, C17H11N5

Vibrational wavenumbers, cm⁻¹: 21, 27, 50, 76, 117, 142, 165, 187, 189, 248, 292, 351, 380, 404, 411, 439, 451, 460, 484, 511, 516, 529, 542, 564, 600, 628, 661, 687, 705, 728, 760, 778, 782, 798, 833, 841, 842, 853, 871, 879, 905, 916, 935, 947, 956, 971, 977, 984, 998, 1004, 1039, 1043, 1112, 1138, 1158, 1169, 1180, 1192, 1226, 1228, 1269, 1271, 1289, 1313, 1357, 1375, 1390, 1398, 1409, 1420, 1431, 1473, 1500, 1507, 1548, 1548, 1616, 1620, 1640, 1644, 1673, 1681, 3142, 3175, 3176, 3179, 3181, 3182, 3194, 3196, 3201, 3207, 3222
Zero-point energy: 647.9 kJ/mol
Entropy at 298.15 K (vibrations below 60 cm^-1 counted as 60): 528.4 J/(mol K)
Rotational constants (GHz): 0.442, 0.237, 0.224

## C(=N\c1ccc2ccccc2c1)/c1nnnc2ccncc12, C17H11N5

Vibrational wavenumbers, cm⁻¹: 17, 36, 41, 75, 127, 142, 164, 176, 190, 233, 266, 320, 334, 396, 400, 422, 460, 479, 481, 501, 526, 531, 546, 560, 607, 628, 656, 665, 700, 748, 760, 774, 783, 797, 826, 832, 842, 856, 874, 908, 911, 924, 963, 970, 974, 975, 982, 995, 999, 1010, 1038, 1046, 1129, 1143, 1160, 1175, 1182, 1196, 1220, 1239, 1268, 1278, 1289, 1312, 1343, 1362, 1388, 1395, 1411, 1420, 1431, 1474, 1500, 1510, 1546, 1549, 1609, 1620, 1638, 1644, 1661, 1684, 3087, 3176, 3178, 3180, 3188, 3193, 3195, 3198, 3208, 3222, 3230
Zero-point energy: 647.8 kJ/mol
Entropy at 298.15 K (vibrations below 60 cm^-1 counted as 60): 534.5 J/(mol K)
Rotational constants (GHz): 0.820, 0.117, 0.104

## C(=N/c1ccc2ccccc2n1)/[C@@H]1NCCS1, C13H13N3S

Vibrational wavenumbers, cm⁻¹: 38, 47, 74, 100, 125, 168, 181, 215, 284, 311, 354, 398, 420, 448, 479, 482, 526, 531, 566, 585, 614, 642, 688, 704, 715, 760, 785, 791, 812, 849, 875, 885, 891, 918, 940, 963, 970, 971, 989, 992, 999, 1038, 1044, 1074, 1130, 1143, 1159, 1164, 1192, 1218, 1230, 1237, 1282, 1287, 1306, 1334, 1353, 1373, 1375, 1411, 1427, 1458, 1485, 1499, 1501, 1544, 1558, 1608, 1646, 1664, 1716, 3053, 3059, 3069, 3112, 3122, 3127, 3176, 3183, 3186, 3198, 3208, 3217, 3436
Zero-point energy: 632.2 kJ/mol
Entropy at 298.15 K (vibrations below 60 cm^-1 counted as 60): 487.4 J/(mol K)
Rotational constants (GHz): 0.763, 0.348, 0.299

## C(=N\c1ccc2ccccc2n1)/[C@@H]1NCCS1, C13H13N3S

Vibrational wavenumbers, cm⁻¹: 25, 40, 49, 89, 106, 164, 178, 198, 285, 290, 326, 377, 409, 453, 478, 484, 514, 529, 554, 567, 630, 644, 693, 707, 720, 768, 783, 797, 810, 843, 856, 885, 899, 934, 943, 956, 973, 980, 993, 1001, 1003, 1037, 1059, 1064, 1131, 1158, 1161, 1163, 1187, 1217, 1229, 1252, 1255, 1286, 1307, 1335, 1347, 1372, 1376, 1383, 1411, 1462, 1485, 1498, 1501, 1508, 1546, 1607, 1640, 1665, 1697, 3054, 3062, 3069, 3097, 3111, 3128, 3177, 3182, 3189, 3203, 3211, 3217, 3493
Zero-point energy: 630.8 kJ/mol
Entropy at 298.15 K (vibrations below 60 cm^-1 counted as 60): 497.1 J/(mol K)
Rotational constants (GHz): 1.383, 0.169, 0.162

## C(=N/c1ccc2ccncc2c1)/c1ccccc1, C16H12N2

Vibrational wavenumbers, cm⁻¹: 22, 40, 46, 113, 137, 183, 194, 253, 300, 360, 400, 409, 440, 459, 463, 478, 512, 550, 590, 624, 652, 662, 701, 705, 724, 765, 788, 797, 813, 849, 860, 861, 890, 914, 933, 950, 975, 979, 981, 989, 993, 1011, 1017, 1050, 1054, 1107, 1152, 1155, 1176, 1190, 1204, 1224, 1234, 1274, 1291, 1324, 1357, 1361, 1381, 1413, 1432, 1454, 1479, 1488, 1530, 1539, 1607, 1627, 1632, 1648, 1671, 1693, 3102, 3146, 3173, 3179, 3180, 3180, 3187, 3197, 3198, 3200, 3208, 3215
Zero-point energy: 623.8 kJ/mol
Entropy at 298.15 K (vibrations below 60 cm^-1 counted as 60): 483.3 J/(mol K)
Rotational constants (GHz): 0.792, 0.271, 0.234